Conformers of CSc1nc(OC(F)(F)F)c[nH]1 (computed, isolated molecules, atoms numbered as in the SMILES, hydrogens last, ±0.1 kcal/mol)

| conformer | shape | relative energy (kcal/mol) |
| --- | --- | --- |
| 1 | C1-S2-C3-N4 -6°; N4-C5-O6-C7 63°; C5-O6-C7-F8 48° | 0.00 |
| 2 | C1-S2-C3-N4 1°; N4-C5-O6-C7 152°; C5-O6-C7-F8 63° | 0.10 |
| 3 | C1-S2-C3-N4 1°; N4-C5-O6-C7 179°; C5-O6-C7-F8 -180° | 0.15 |